**Bonds broken and formed, calculated (isolated molecules, 298.15 K, bond dissociation enthalpies in kcal/mol, ±0.5 kcal/mol)**

COc1cc(SC)nc(S)n1 + Cl (hydrogen chloride) -> COc1nc(S)nc(SC)c1Cl + [H][H] (hydrogen): ΔH 17.8 kcal/mol
  broken: C-H in COc1cc(SC)nc(S)n1 117.1, Cl-H in Cl (hydrogen chloride) 103.0
  formed: C-Cl in COc1nc(S)nc(SC)c1Cl 98.2, H-H in [H][H] (hydrogen) 104.1